Conformers, calculated (isolated molecules, atoms numbered as in the SMILES, hydrogens last, ±0.1 kcal/mol):

**COc1ccccc1C#CC[P@@](C)c1nnno1**

conformer: shape | relative energy (kcal/mol)
- 1: C1-O2-C3-C4 1°; C10-C11-P12-C13 -48°; C11-P12-C14-N15 -138° | 0.00
- 2: C1-O2-C3-C4 1°; C10-C11-P12-C13 -45°; C11-P12-C14-N15 46° | 0.75
- 3: C1-O2-C3-C4 0°; C10-C11-P12-C13 -51°; C11-P12-C14-N15 -123° | 2.20
- 4: C1-O2-C3-C4 2°; C10-C11-P12-C13 66°; C11-P12-C14-N15 23° | 2.73
- 5: C1-O2-C3-C4 2°; C10-C11-P12-C13 70°; C11-P12-C14-N15 -130° | 3.85

**COc1ccccc1C(=O)[C@@H]1CC[C@@H]2CCC[C@@H]21**

- 1: C1-O2-C3-C4 1°; C7-C8-C9-O10 28°; C8-C9-C11-C12 173° | 0.00
- 2: C1-O2-C3-C4 0°; C7-C8-C9-O10 -28°; C8-C9-C11-C12 -138° | 0.86
- 3: C1-O2-C3-C4 2°; C7-C8-C9-O10 29°; C8-C9-C11-C12 171° | 1.24
- 4: C1-O2-C3-C4 -3°; C7-C8-C9-O10 -41°; C8-C9-C11-C12 -37° | 1.80